## Geometry, computed (gas phase, Å, at the energy minimum)

15
C5H7FOS
S 1.09 -0.46 -1.80
C -0.14 -1.34 -0.76
O 1.85 -1.53 -2.48
C -2.19 1.40 1.53
H 1.53 0.75 0.22
C -0.90 -0.41 0.06
H -0.78 -1.86 -1.48
H 0.40 -2.08 -0.18
H -2.77 2.07 0.89
F -1.29 2.17 2.25
H 2.94 0.65 -0.87
H -2.85 0.91 2.23
C 2.11 0.10 -0.43
H 2.48 -0.78 0.10
C -1.48 0.41 0.72

Structure: C[S@@](=O)CC#CCF

31
C9H11F2N7OS
H 1.65 -3.11 -0.76
C -1.10 -1.26 1.46
H 0.38 -3.95 0.14
H 0.10 -0.16 0.19
C 0.77 -2.97 -0.15
H -1.73 -1.04 2.32
N 3.01 2.11 -1.31
C -0.51 2.63 -0.83
N -1.61 1.85 -0.50
F 0.70 -1.26 2.99
N 1.21 0.76 -1.08
F -0.27 -3.15 2.53
C -3.11 0.41 0.21
C 2.55 0.87 -1.28
N 1.14 -2.13 0.99
N 1.89 2.83 -1.12
N -3.80 1.45 -0.41
H 4.66 0.15 -1.72
H -1.65 -1.96 0.82
H 1.99 -2.45 1.44
H 0.03 -2.45 -0.76
H -3.63 -0.41 0.67
O -0.63 3.82 -1.06
H -3.05 3.20 -1.35
C 0.14 -1.95 1.97
N -0.73 -0.05 0.78
C -2.90 2.28 -0.81
S 3.55 -0.55 -1.47
H 1.90 3.84 -1.12
C -1.76 0.62 0.17
C 0.83 2.03 -0.97

Structure: CNC(F)(F)CNc1cncn1C(=O)c1nc(S)n[nH]1

15
C4H8OS2
H 0.01 -1.61 -0.79
H 0.41 2.18 0.34
C 0.15 -0.71 -0.19
C 1.30 1.61 0.09
C 1.10 -0.96 0.96
S 1.83 0.62 1.51
H 0.55 -1.40 1.79
O -1.07 -0.26 0.34
H -2.99 0.15 -0.09
H -1.85 0.55 -1.40
C -2.10 -0.17 -0.62
S 0.95 0.51 -1.29
H 1.89 -1.63 0.65
H 2.11 2.27 -0.20
H -2.29 -1.15 -1.08

Structure: CO[C@@H]1CSCS1

24
C7H15NO
C 0.75 -1.09 -2.03
H 0.56 -0.06 -2.33
H 0.06 -0.36 1.86
H 0.01 -1.73 -2.52
H 0.16 -3.35 -0.58
H 1.74 -1.38 -2.39
C -0.05 1.64 -0.04
C 0.90 -2.70 -0.11
H -1.06 1.94 2.30
C -1.02 0.50 0.15
H 0.14 3.72 0.50
H -1.53 3.17 0.34
N -0.70 -0.90 -0.10
O -0.53 2.72 2.10
H 0.94 1.39 0.32
C -0.85 -0.46 1.28
H -2.04 0.75 -0.14
C -0.53 2.89 0.69
H 0.02 1.88 -1.11
H -1.71 -0.86 1.81
H 1.89 -3.02 -0.41
C 0.65 -1.26 -0.53
H 0.81 -2.81 0.97
H 1.40 -0.63 -0.04

Structure: CC(C)[N@@]1C[C@H]1CCO